## Calculated conformers (isolated molecules, atoms numbered as in the SMILES, hydrogens last, machine-learned potential, ±0.4 kJ/mol)

### CC/C=C/C[C@H]1CO1

| conformer | shape | energy above the lowest (kJ/mol) |
| --- | --- | --- |
| 1 | C1-C2-C3-C4 -120°; C3-C4-C5-C6 -120°; C4-C5-C6-C7 -144° | 0.0 |
| 2 | C1-C2-C3-C4 -1°; C3-C4-C5-C6 -120°; C4-C5-C6-C7 -144° | 0.6 |
| 3 | C1-C2-C3-C4 118°; C3-C4-C5-C6 120°; C4-C5-C6-C7 -28° | 0.6 |
| 4 | C1-C2-C3-C4 -118°; C3-C4-C5-C6 121°; C4-C5-C6-C7 -27° | 0.7 |
| 5 | C1-C2-C3-C4 -119°; C3-C4-C5-C6 -117°; C4-C5-C6-C7 95° | 1.6 |

### CC/C=C\C[C@H]1CO1

| conformer | shape | energy above the lowest (kJ/mol) |
| --- | --- | --- |
| 1 | C1-C2-C3-C4 -114°; C3-C4-C5-C6 92°; C4-C5-C6-C7 -146° | 0.0 |
| 2 | C1-C2-C3-C4 114°; C3-C4-C5-C6 106°; C4-C5-C6-C7 93° | 1.0 |
| 3 | C1-C2-C3-C4 -118°; C3-C4-C5-C6 106°; C4-C5-C6-C7 92° | 1.1 |
| 4 | C1-C2-C3-C4 115°; C3-C4-C5-C6 -107°; C4-C5-C6-C7 96° | 1.3 |
| 5 | C1-C2-C3-C4 -115°; C3-C4-C5-C6 116°; C4-C5-C6-C7 -29° | 1.4 |